Acidities (calculated, gas phase, 298.15 K, from a machine-learned potential, ±2 kJ/mol)

**CON1CCC(C2CC2)CC1=O**

ion formed	atom	deprotonation enthalpy (kJ/mol)
CON1CCC(C2CC2)[CH-]C1=O	C	1543

**CON1CCC(C=O)CC1=O**

ion formed	atom	deprotonation enthalpy (kJ/mol)
CON1CC[C-](C=O)CC1=O	C	1474
CON1CCC(C=O)[CH-]C1=O	C	1507